# Computed acidities of COc1coc(S)n1 (gas phase, 298.15 K, machine-learned potential, ±1.9 kJ/mol)

ion formed: atom | deprotonation enthalpy (kJ/mol)
- COc1coc([S-])n1: S | 1377